Conformers, calculated (gas phase, atoms numbered as in the SMILES, hydrogens last, ±0.1 kcal/mol)

CSC/C(=N\O)OC(C)=O

| conformer | shape | ΔE (kcal/mol) |
| --- | --- | --- |
| 1 | C1-S2-C3-C4 -64°; S2-C3-C4-N5 114°; C4-N5-O6-H16 -180°; C3-C4-O7-C8 107°; C4-O7-C8-C9 -176° | 0.00 |
| 2 | C1-S2-C3-C4 -62°; S2-C3-C4-N5 107°; C4-N5-O6-H16 178°; C3-C4-O7-C8 -70°; C4-O7-C8-C9 176° | 0.32 |
| 3 | C1-S2-C3-C4 171°; S2-C3-C4-N5 143°; C4-N5-O6-H16 -179°; C3-C4-O7-C8 -61°; C4-O7-C8-C9 170° | 2.09 |

C#C[C@@H](N)Nc1cc(C(=O)OCCl)sn1

| conformer | shape | ΔE (kcal/mol) |
| --- | --- | --- |
| 1 | C2-C3-N4-H18 -177°; C2-C3-N5-C6 161°; C3-N5-C6-C7 -168°; C7-C8-C9-O10 2°; C8-C9-O11-C12 -177° | 0.00 |
| 2 | C2-C3-N4-H18 65°; C2-C3-N5-C6 160°; C3-N5-C6-C7 -168°; C7-C8-C9-O10 -177°; C8-C9-O11-C12 -177° | 0.44 |
| 3 | C2-C3-N4-H18 -45°; C2-C3-N5-C6 173°; C3-N5-C6-C7 171°; C7-C8-C9-O10 1°; C8-C9-O11-C12 -176° | 0.60 |
| 4 | C2-C3-N4-H18 64°; C2-C3-N5-C6 160°; C3-N5-C6-C7 -167°; C7-C8-C9-O10 1°; C8-C9-O11-C12 180° | 1.72 |
| 5 | C2-C3-N4-H18 58°; C2-C3-N5-C6 155°; C3-N5-C6-C7 29°; C7-C8-C9-O10 -179°; C8-C9-O11-C12 -177° | 1.72 |